# Geometry of O=C(OC[C@H]1CCCOC1)[C@]12CCC[C@@H]1C[C@H](OC(F)(F)F)CC2, C17H25F3O4 (computed, isolated molecules, Å, at the energy minimum)

49
O=C(OC[C@H]1CCCOC1)[C@]12CCC[C@@H]1C[C@H](OC(F)(F)F)CC2
O 0.622 1.128 0.078
C 0.163 0.018 0.187
O 0.650 -1.044 -0.484
C 1.733 -0.763 -1.390
C 1.235 -0.206 -2.707
C 2.412 0.104 -3.628
C 1.900 0.560 -4.990
C 0.908 -0.449 -5.540
O -0.165 -0.667 -4.640
C 0.294 -1.178 -3.405
C -1.032 -0.393 1.038
C -2.208 -0.657 0.086
C -2.667 0.757 -0.329
C -2.230 1.706 0.820
C -1.596 0.776 1.855
C -0.610 1.335 2.868
C -0.169 0.196 3.772
O 0.886 0.672 4.649
C 0.571 0.737 5.940
F 0.251 -0.461 6.458
F 1.610 1.206 6.608
F -0.478 1.538 6.182
C 0.380 -0.999 3.008
C -0.630 -1.522 1.983
H 2.224 -1.725 -1.535
H 2.424 -0.067 -0.917
H 0.689 0.720 -2.510
H 3.057 0.861 -3.180
H 3.015 -0.803 -3.753
H 1.402 1.526 -4.891
H 2.725 0.683 -5.694
H 0.459 -0.102 -6.467
H 1.415 -1.404 -5.737
H 0.815 -2.134 -3.569
H -0.592 -1.372 -2.804
H -2.989 -1.165 0.654
H -1.944 -1.292 -0.758
H -2.186 1.048 -1.263
H -3.741 0.787 -0.503
H -3.070 2.256 1.242
H -1.500 2.430 0.464
H -2.420 0.324 2.424
H 0.259 1.759 2.366
H -1.071 2.118 3.471
H -1.010 -0.129 4.388
H 1.300 -0.689 2.506
H 0.649 -1.781 3.718
H -0.210 -2.366 1.438
H -1.531 -1.874 2.493

Rotational constants (GHz): 0.573, 0.095, 0.090